**Computed deprotonation enthalpies (isolated molecules, 298.15 K, from a machine-learned potential, ±2 kJ/mol)**

CS(=O)(=O)CNC(=O)NCN

ion formed                 atom  deprotonation enthalpy (kJ/mol)
CS(=O)(=O)C[N-]C(=O)NCN    N     1422
CS(=O)(=O)CNC(=O)[N-]CN    N     1441
CS(=O)(=O)[CH-]NC(=O)NCN   C     1491
[CH2-]S(=O)(=O)CNC(=O)NCN  C     1504

CS(=O)(=O)CNC(=O)NCO

ion formed                 atom  deprotonation enthalpy (kJ/mol)
CS(=O)(=O)C[N-]C(=O)NCO    N     1410
CS(=O)(=O)CNC(=O)[N-]CO    N     1424
CS(=O)(=O)CNC(=O)NC[O-]    O     1441
CS(=O)(=O)[CH-]NC(=O)NCO   C     1472
[CH2-]S(=O)(=O)CNC(=O)NCO  C     1476

CS(=O)(=O)CNC(=O)NCS

ion formed                 atom  deprotonation enthalpy (kJ/mol)
CS(=O)(=O)CNC(=O)NC[S-]    S     1406
CS(=O)(=O)C[N-]C(=O)NCS    N     1409
CS(=O)(=O)CNC(=O)[N-]CS    N     1411
[CH2-]S(=O)(=O)CNC(=O)NCS  C     1479
CS(=O)(=O)[CH-]NC(=O)NCS   C     1484

CS(=O)(=O)CNC(=O)NCS(C)(=O)=O

ion formed                          atom  deprotonation enthalpy (kJ/mol)
CS(=O)(=O)C[N-]C(=O)NCS(C)(=O)=O    N     1380
CS(=O)(=O)[CH-]NC(=O)NCS(C)(=O)=O   C     1451
[CH2-]S(=O)(=O)CNC(=O)NCS(C)(=O)=O  C     1469

CSCNC(=O)NCC#N

ion formed          atom  deprotonation enthalpy (kJ/mol)
CSCNC(=O)[N-]CC#N   N     1422
CSC[N-]C(=O)NCC#N   N     1437
CSCNC(=O)N[CH-]C#N  C     1469

CSCNC(=O)NCC(=O)O

ion formed             atom  deprotonation enthalpy (kJ/mol)
CSCNC(=O)NCC(=O)[O-]   O     1376
CSC[N-]C(=O)NCC(=O)O   N     1402
CSCNC(=O)[N-]CC(=O)O   N     1411
CSCNC(=O)N[CH-]C(=O)O  C     1476

CSCNC(=O)NCC(C)(C)C

ion formed              atom  deprotonation enthalpy (kJ/mol)
CSCNC(=O)[N-]CC(C)(C)C  N     1475
CSC[N-]C(=O)NCC(C)(C)C  N     1476

CSCNC(=O)NCC(C)C

ion formed           atom  deprotonation enthalpy (kJ/mol)
CSC[N-]C(=O)NCC(C)C  N     1477
CSCNC(=O)[N-]CC(C)C  N     1478